**Effects of one substituent (calculated, isolated molecules, 298.15 K, from a machine-learned potential, ±0.5 kcal/mol)**

**Bond dissociation enthalpy**

{"substituent": "hydroxy", "molecule": "OCC(CO)c1ccco1", "product": "O[CH]C(CO)c1ccco1 + [H]", "bond_dissociation_enthalpy_kcal_per_mol": 94.1}
{"substituent": "dihydroxyboryl", "molecule": "OCC(CB(O)O)c1ccco1", "product": "OCC([CH]B(O)O)c1ccco1 + [H]", "bond_dissociation_enthalpy_kcal_per_mol": 95.7}
{"substituent": "methoxy", "molecule": "COCC(CO)c1ccco1", "product": "CO[CH]C(CO)c1ccco1 + [H]", "bond_dissociation_enthalpy_kcal_per_mol": 96.3}
{"substituent": "acetoxy", "molecule": "CC(=O)OCC(CO)c1ccco1", "product": "CC(=O)O[CH]C(CO)c1ccco1 + [H]", "bond_dissociation_enthalpy_kcal_per_mol": 100.1}
{"substituent": "H", "molecule": "CC(CO)c1ccco1", "product": "[CH2]C(CO)c1ccco1 + [H]", "bond_dissociation_enthalpy_kcal_per_mol": 102.8}

{"substituent": "4-chlorophenyl", "molecule": "COC(C#N)(Cc1ccc(Cl)cc1)OC", "product": "[CH3] + COC([O])(C#N)Cc1ccc(Cl)cc1", "bond_dissociation_enthalpy_kcal_per_mol": 85.7}
{"substituent": "4-(trifluoromethyl)phenyl", "molecule": "COC(C#N)(Cc1ccc(C(F)(F)F)cc1)OC", "product": "[CH3] + COC([O])(C#N)Cc1ccc(C(F)(F)F)cc1", "bond_dissociation_enthalpy_kcal_per_mol": 86.1}
{"substituent": "vinyl", "molecule": "C=CCC(C#N)(OC)OC", "product": "C=CCC([O])(C#N)OC + [CH3]", "bond_dissociation_enthalpy_kcal_per_mol": 86.2}
{"substituent": "H", "molecule": "COC(C)(C#N)OC", "product": "[CH3] + COC(C)([O])C#N", "bond_dissociation_enthalpy_kcal_per_mol": 86.4}
{"substituent": "cyano", "molecule": "COC(C#N)(CC#N)OC", "product": "[CH3] + COC([O])(C#N)CC#N", "bond_dissociation_enthalpy_kcal_per_mol": 88.9}

**Deprotonation enthalpy**

{"substituent": "nitro", "molecule": "CCc1cc([N+](=O)[O-])n[nH]1", "product": "CCc1cc([N+](=O)[O-])n[n-]1", "deprotonation_enthalpy_kcal_per_mol": 332.8}
{"substituent": "chloro", "molecule": "CCc1cc(Cl)n[nH]1", "product": "CCc1cc(Cl)n[n-]1", "deprotonation_enthalpy_kcal_per_mol": 345.0}
{"substituent": "acetamido", "molecule": "CCc1cc(NC(C)=O)n[nH]1", "product": "CCc1cc(NC(C)=O)n[n-]1", "deprotonation_enthalpy_kcal_per_mol": 346.5}
{"substituent": "methoxy", "molecule": "CCc1cc(OC)n[nH]1", "product": "CCc1cc(OC)n[n-]1", "deprotonation_enthalpy_kcal_per_mol": 353.6}
{"substituent": "H", "molecule": "CCc1ccn[nH]1", "product": "CCc1ccn[n-]1", "deprotonation_enthalpy_kcal_per_mol": 354.3}